## Conformers (computed, gas phase, atoms numbered as in the SMILES, hydrogens last, ±0.1 kcal/mol)

### CC(=O)c1cncc(/C(=C\C(F)(F)F)COc2cccnc2)n1

conformer: shape, relative energy (kcal/mol)
1: C1-C2-C4-C5 176°; C7-C8-C9-C10 -54°; C9-C10-C11-F12 -32°; C8-C9-C15-O16 159°; C9-C15-O16-C17 -77°, 0.00
2: C1-C2-C4-C5 179°; C7-C8-C9-C10 -49°; C9-C10-C11-F12 -31°; C8-C9-C15-O16 -180°; C9-C15-O16-C17 -179°, 0.85
3: C1-C2-C4-C5 178°; C7-C8-C9-C10 -49°; C9-C10-C11-F12 -31°; C8-C9-C15-O16 -171°; C9-C15-O16-C17 81°, 1.07
4: C1-C2-C4-C5 -175°; C7-C8-C9-C10 -45°; C9-C10-C11-F12 -32°; C8-C9-C15-O16 -57°; C9-C15-O16-C17 167°, 1.34
5: C1-C2-C4-C5 -180°; C7-C8-C9-C10 -54°; C9-C10-C11-F12 -150°; C8-C9-C15-O16 -43°; C9-C15-O16-C17 -62°, 1.48

### C[P@](CC(N)=O)c1nc(O)nc(C(F)(F)F)n1

1: C1-P2-C3-C4 -38°; P2-C3-C4-N5 -96°; C3-C4-N5-H23 177°; C1-P2-C7-N8 -46°; N8-C9-O10-H25 0°, 0.00
2: C1-P2-C3-C4 -38°; P2-C3-C4-N5 -95°; C3-C4-N5-H23 175°; C1-P2-C7-N8 138°; N8-C9-O10-H25 -180°; hydrogen bond N5-H···N8 2.30 Å, 0.41
3: C1-P2-C3-C4 82°; P2-C3-C4-N5 110°; C3-C4-N5-H23 -175°; C1-P2-C7-N8 -37°; N8-C9-O10-H25 180°, 2.77
4: C1-P2-C3-C4 -177°; P2-C3-C4-N5 -43°; C3-C4-N5-H23 177°; C1-P2-C7-N8 137°; N8-C9-O10-H25 -2°, 3.09

### CP(C)C(=C=O)Cc1cccs1

1: C1-P2-C4-C5 81°; P2-C4-C7-C8 60°; C4-C7-C8-C9 -100°, 0.00
2: C1-P2-C4-C5 22°; P2-C4-C7-C8 -63°; C4-C7-C8-C9 -80°, 0.77
3: C1-P2-C4-C5 -133°; P2-C4-C7-C8 -83°; C4-C7-C8-C9 -32°, 1.13

### CC/C=C/[C@H]1C[C@@H]1CC

1: C1-C2-C3-C4 -118°; C3-C4-C5-C6 -95°; C6-C7-C8-C9 -154°, 0.00
2: C1-C2-C3-C4 120°; C3-C4-C5-C6 -94°; C6-C7-C8-C9 -154°, 0.02
3: C1-C2-C3-C4 -119°; C3-C4-C5-C6 -34°; C6-C7-C8-C9 -154°, 0.52
4: C1-C2-C3-C4 -120°; C3-C4-C5-C6 -32°; C6-C7-C8-C9 82°, 0.60
5: C1-C2-C3-C4 0°; C3-C4-C5-C6 -35°; C6-C7-C8-C9 -155°, 0.80